# Tautomers, calculated (isolated molecules, 298.15 K, ±0.02 eV)

tautomer A,tautomer B,ΔH (A to B) (eV),ΔG (A to B) (eV)
CN(CC=O)C(O)=CC(C)(C)C,CN(CC=O)C(=O)CC(C)(C)C,-1.135,-1.153
CN(C=CO)C(=O)CC(C)(C)C,CN(CC=O)C(=O)CC(C)(C)C,-0.378,-0.366
CN(C=CO)C(O)=CC(C)(C)C,CN(CC=O)C(=O)CC(C)(C)C,-1.363,-1.350
CN(CC=O)C(O)=CC1CC1,CN(CC=O)C(=O)CC1CC1,-0.957,-0.948
CN(C=CO)C(=O)CC1CC1,CN(CC=O)C(=O)CC1CC1,-0.157,-0.172
CN(C=CO)C(O)=CC1CC1,CN(CC=O)C(=O)CC1CC1,-1.155,-1.164
CN(C=CO)C(O)=CCN,CN(CC=O)C(=O)CCN,-1.131,-1.185
CN(CC=O)C(O)=CCN,CN(CC=O)C(=O)CCN,-0.905,-0.916
CN(C=CO)C(=O)CCN,CN(CC=O)C(=O)CCN,-0.294,-0.301
CN(C=CO)C(=O)CCO,CN(CC=O)C(=O)CCO,-0.196,-0.220
CN(C=CO)C(O)=CCO,CN(CC=O)C(=O)CCO,-1.270,-1.279
CN(CC=O)C(O)=CCO,CN(CC=O)C(=O)CCO,-1.139,-1.154